Distorted molecules: calculated positions (Å) and forces (eV/Å, ±0.009); atoms in the order of the SMILES, hydrogens last

C#C[C@H]1C[C@H]1/C=C/OC(F)(F)F

Energy above the relaxed shape: 0.630 eV

atom	x (Å)	y (Å)	z (Å)	Fx (eV/Å)	Fy (eV/Å)	Fz (eV/Å)
C1	2.592	-1.215	1.382	1.046	-3.702	1.278
C2	2.306	-0.144	1.046	-1.356	6.707	-2.382
C3	1.984	1.235	0.563	-0.970	-1.505	0.467
C4	1.358	1.415	-0.825	0.393	-0.021	0.940
C5	0.469	1.532	0.389	0.940	2.258	-0.483
C6	-0.563	0.556	0.675	0.517	0.977	4.428
C7	-1.158	-0.193	-0.168	-0.431	-1.160	-5.161
O8	-2.096	-1.116	0.192	-0.675	-0.401	0.768
C9	-2.736	-1.733	-0.792	-0.194	-1.112	-1.666
F10	-1.899	-2.458	-1.591	-0.158	0.919	0.283
F11	-3.428	-0.898	-1.604	0.634	-0.298	0.552
F12	-3.582	-2.623	-0.320	-0.183	0.379	0.624
H13	2.917	-2.130	1.722	0.291	-1.301	0.406
H14	2.584	2.050	0.966	-0.158	-0.376	-0.160
H15	1.675	2.313	-1.342	-0.273	-0.217	-0.082
H16	1.251	0.506	-1.388	0.130	0.010	-0.265
H17	0.190	2.591	0.654	0.347	-1.243	-0.195
H18	-0.857	0.445	1.769	0.382	0.123	-1.447
H19	-0.955	-0.157	-1.307	-0.285	-0.035	2.096

CS(=O)(=O)/C=C/C=N\c1ccc(Cl)cc1

Energy above the relaxed shape: 4.035 eV

atom	x (Å)	y (Å)	z (Å)	Fx (eV/Å)	Fy (eV/Å)	Fz (eV/Å)
C1	0.851	2.699	-3.232	0.575	1.431	3.011
S2	-0.568	2.274	-2.401	-6.913	-0.651	-2.109
O3	-1.755	2.688	-3.315	4.185	-1.582	2.672
O4	-0.585	2.740	-1.071	0.586	0.981	1.553
C5	-0.633	0.447	-2.224	0.072	3.895	-10.032
C6	-0.563	-0.198	-1.192	1.444	-2.327	10.365
C7	-0.496	-1.651	-1.000	-2.343	2.392	-8.085
N8	-0.401	-2.402	-0.077	0.689	-2.437	6.254
C9	-0.155	-1.786	1.152	2.483	-0.076	4.714
C10	1.024	-0.986	1.427	-0.128	-1.535	-2.877
C11	1.437	-0.525	2.685	-9.580	-5.654	-0.614
C12	0.500	-0.770	3.713	0.183	-0.752	-1.736
Cl13	0.899	-0.135	5.221	-0.174	0.319	1.282
C14	-0.698	-1.593	3.507	2.506	2.096	5.906
C15	-0.883	-2.227	2.388	3.000	2.384	-5.855
H16	1.671	2.380	-2.623	0.681	-0.078	0.199
H17	0.779	3.779	-3.265	0.170	0.113	-0.414
H18	0.790	2.206	-4.096	0.160	-1.423	-3.705
H19	-0.681	-0.047	-3.241	-0.039	0.536	1.081
H20	-0.447	0.368	-0.211	-0.285	-0.447	-1.242
H21	-0.804	-2.180	-1.908	0.449	0.193	-0.515
H22	1.742	-0.850	0.540	-1.171	0.015	1.358
H23	2.174	0.033	2.670	7.068	5.108	0.871
H24	-1.255	-1.818	4.475	0.448	0.401	-1.612
H25	-1.728	-2.636	2.103	-4.062	-2.901	-0.469

C=C/C=C(\O)C(=O)C(F)F

Energy above the relaxed shape: 0.676 eV

atom	x (Å)	y (Å)	z (Å)	Fx (eV/Å)	Fy (eV/Å)	Fz (eV/Å)
C1	1.195	-1.421	2.454	0.041	-0.209	-0.021
C2	0.759	-1.492	1.188	-0.321	2.022	0.356
C3	0.243	-0.228	0.542	-0.046	-9.490	-5.936
C4	-0.203	-0.394	-0.792	0.468	1.530	2.214
O5	-0.208	-1.543	-1.504	0.207	0.136	0.649
C6	-0.720	0.762	-1.527	-0.010	-0.200	-0.146
O7	-1.106	0.628	-2.677	-0.052	0.048	-0.118
C8	-0.796	2.154	-0.903	-0.003	-0.022	-0.018
F9	-1.585	2.138	0.197	-0.007	0.015	0.025
F10	0.433	2.572	-0.521	0.013	0.021	0.015
H11	1.175	-0.486	2.999	0.014	-0.038	0.005
H12	1.578	-2.291	2.965	0.022	-0.025	0.061
H13	0.783	-2.432	0.653	-0.138	0.257	-0.216
H14	0.221	0.608	0.991	-0.173	5.850	3.105
H15	-0.569	-1.317	-2.375	-0.013	0.101	0.033
H16	-1.204	2.855	-1.627	-0.004	0.002	-0.008

CC(=O)OOCC1CCC1

Energy above the relaxed shape: 7.593 eV

atom	x (Å)	y (Å)	z (Å)	Fx (eV/Å)	Fy (eV/Å)	Fz (eV/Å)
C1	-0.700	2.471	-3.114	-3.238	6.136	-6.959
C2	-0.217	1.361	-2.466	1.831	-1.900	6.009
O3	0.981	1.233	-2.123	-4.213	-1.050	-1.312
O4	-1.487	0.880	-1.727	3.637	-1.559	-1.250
O5	-0.952	-0.408	-0.734	-2.861	-4.217	-14.018
C6	-0.770	0.168	0.262	0.921	2.532	12.036
C7	-0.287	-1.046	1.132	-0.963	-4.315	-4.651
C8	1.234	-1.813	0.763	-1.437	10.935	0.313
C9	1.393	-1.827	2.174	-0.529	0.971	3.708
C10	0.098	-0.731	2.431	5.263	-0.335	4.622
H11	-1.760	2.348	-3.996	3.277	-0.041	2.951
H12	-1.022	3.370	-2.489	0.261	-1.740	-0.206
H13	0.112	2.974	-3.776	-1.206	-1.171	0.973
H14	-1.622	0.565	0.756	-1.530	0.461	0.884
H15	-0.052	0.888	0.360	2.668	1.997	-0.190
H16	-1.091	-2.005	1.172	1.839	2.793	-0.458
H17	1.226	-2.378	-0.010	0.214	-4.870	-4.177
H18	1.934	-0.793	0.345	-1.951	-2.696	0.919
H19	2.355	-1.648	2.615	0.659	0.872	-0.077
H20	1.201	-2.744	2.615	-1.231	-1.967	0.896
H21	0.560	0.276	2.704	-0.913	-1.187	-0.690
H22	-0.525	-1.122	3.205	-0.498	0.355	0.675

C=CO[C@H](/C=C/C(C)=O)CF

Energy above the relaxed shape: 9.113 eV

atom	x (Å)	y (Å)	z (Å)	Fx (eV/Å)	Fy (eV/Å)	Fz (eV/Å)
C1	1.171	1.295	-2.119	19.067	3.594	4.805
C2	0.098	1.046	-2.542	-4.745	-2.775	-9.259
O3	-0.927	0.829	-1.948	-9.189	-1.833	8.635
C4	-0.865	0.922	-0.350	-0.262	4.541	0.038
C5	-0.380	-0.213	0.475	1.564	-1.094	-3.920
C6	0.673	-0.133	1.308	-3.294	5.567	-2.632
C7	1.119	-1.250	1.919	-5.706	-3.423	-7.171
C8	0.807	-2.594	1.794	-4.910	-5.299	-9.106
O9	1.851	-1.259	2.718	14.129	4.164	14.924
C10	-2.274	1.272	0.146	-0.949	2.264	-2.860
F11	-2.941	0.121	0.001	-1.768	-1.525	0.004
H12	2.132	1.272	-2.904	-2.844	0.301	2.028
H13	1.811	1.488	-0.923	-2.915	-0.704	-3.701
H14	-0.126	0.752	-3.627	0.939	0.899	1.042
H15	-0.273	1.881	-0.080	-0.530	-1.518	-0.863
H16	-0.561	-1.134	-0.136	-0.280	0.144	1.565
H17	1.032	0.913	1.590	-0.216	-1.771	-0.047
H18	1.416	-3.432	2.156	-0.686	1.091	0.909
H19	-0.325	-2.562	1.701	0.868	-1.632	0.750
H20	0.998	-2.936	0.460	-0.683	1.012	3.132
H21	-2.322	1.535	1.225	0.358	0.303	-0.835
H22	-2.881	2.138	-0.637	2.051	-2.306	2.559

C=C[C@H](O/C=C\S(C)(=O)=O)[S@@](C)=O

Energy above the relaxed shape: 1.384 eV

atom	x (Å)	y (Å)	z (Å)	Fx (eV/Å)	Fy (eV/Å)	Fz (eV/Å)
C1	-1.978	1.169	-1.455	3.196	3.272	-1.440
C2	-0.804	1.776	-1.689	-0.993	-2.136	1.299
C3	0.473	1.137	-1.335	1.256	-0.193	0.545
O4	0.349	-0.081	-0.640	-3.925	3.018	0.997
C5	1.158	-1.055	-0.742	4.648	-1.397	-1.286
C6	0.961	-2.275	-0.249	-1.445	0.160	0.674
S7	-0.589	-2.691	0.510	1.583	0.558	-1.311
C8	-0.559	-1.777	2.042	-2.232	-1.953	0.100
O9	-1.596	-2.177	-0.368	-0.732	0.190	0.412
O10	-0.524	-4.089	0.782	-0.246	-0.335	0.554
S11	1.593	2.297	-0.364	1.633	-2.180	0.947
C12	0.585	2.335	1.166	-0.134	4.954	-3.837
O13	2.811	1.391	-0.037	-1.934	1.658	-0.591
H14	-2.806	1.613	-1.808	-2.900	1.677	-0.930
H15	-2.087	0.279	-1.067	-0.137	-4.514	1.999
H16	-0.772	2.744	-2.078	0.211	1.304	-0.772
H17	1.074	0.926	-2.195	0.512	0.164	-0.775
H18	2.154	-0.773	-1.191	-1.022	-0.610	0.292
H19	1.660	-3.066	-0.303	0.622	-0.367	-0.102
H20	-0.609	-0.726	1.841	0.363	0.417	0.031
H21	-1.548	-2.128	2.497	1.290	0.628	-0.292
H22	0.262	-2.198	2.610	0.140	0.477	0.142
H23	1.112	3.001	1.794	0.434	0.380	0.931
H24	0.454	1.418	1.459	-0.539	-4.952	1.924
H25	-0.361	2.797	0.820	0.351	-0.219	0.490